# Computed proton affinities (isolated molecules, 298.15 K, ±0.02 eV)

## C#CC(N)C(=O)NCC

ion formed	atom	proton affinity (eV)
C#CC([NH3+])C(=O)NCC	N	9.616
C#CC(N)C(=[OH+])NCC	O	9.609

## NCc1ccc(F)o1

ion formed	atom	proton affinity (eV)
[NH3+]Cc1ccc(F)o1	N	9.340

## CC=CS(C)(=O)=O

ion formed	atom	proton affinity (eV)
CC=CS(C)(=O)=[OH+]	O	8.567

## CC(C)C=[O+][O-]

ion formed	atom	proton affinity (eV)
CC(C)C=[OH+2][O-]	O	6.357